Bond dissociation enthalpies of COC(=O)C1CCC(Cl)C(SC)C1 (calculated, isolated molecules, 298.15 K, ±2 kJ/mol)

bond	radicals formed	bond dissociation enthalpy (kJ/mol)
C-H	COC(=O)C1[CH]C(SC)C(Cl)CC1 + hydrogen atom, [H]	423.0
C-O	methoxy radical, C[O] + CSC1CC([C]=O)CCC1Cl	422.3
C-H	COC(=O)C1[CH]CC(Cl)C(SC)C1 + hydrogen atom, [H]	420.5
C-H	[CH2]OC(=O)C1CCC(Cl)C(SC)C1 + hydrogen atom, [H]	418.9
C-H	COC(=O)C1C[CH]C(Cl)C(SC)C1 + hydrogen atom, [H]	412.2
C-H	COC(=O)C1CC[C](Cl)C(SC)C1 + hydrogen atom, [H]	399.3
C-H	[CH2]SC1CC(C(=O)OC)CCC1Cl + hydrogen atom, [H]	391.2
C-C	CO[C]=O + CSC1C[CH]CCC1Cl	387.2
C-H	COC(=O)[C]1CCC(Cl)C(SC)C1 + hydrogen atom, [H]	378.1
C-H	COC(=O)C1CCC(Cl)[C](SC)C1 + hydrogen atom, [H]	374.6
C-O	methyl radical, [CH3] + CSC1CC(C([O])=O)CCC1Cl	367.2
C-Cl	COC(=O)C1CC[CH]C(SC)C1 + chlorine atom, [Cl]	358.5
C-S	COC(=O)C1CCC(Cl)C([S])C1 + methyl radical, [CH3]	308.3
C-S	COC(=O)C1C[CH]C(Cl)CC1 + C[S]	296.8